Calculated geometry (isolated molecules, Å, at the energy minimum)

32
C13H14N2O2S
C 3.742 -2.653 2.099
C 4.585 -0.667 1.260
H -1.076 0.121 -2.418
H -6.132 -0.327 -1.955
H 3.020 -3.410 2.376
H -2.790 -0.933 -0.939
H -5.067 -1.473 -1.110
H 1.252 -1.466 1.271
C -1.390 1.344 -0.520
C 2.105 0.343 0.508
N 5.008 -2.871 2.339
H -2.132 1.550 -2.576
H 1.017 1.846 -0.366
C 3.413 -1.405 1.478
H 3.223 2.059 -0.171
H -5.465 0.089 -0.362
C -0.365 0.465 0.155
C -1.794 0.759 -1.908
C -5.262 -0.416 -1.311
N 0.912 0.952 0.080
S 5.926 -1.581 1.835
C -2.829 1.060 -0.035
C 2.156 -0.904 1.103
O -4.175 0.179 -1.987
H -3.461 1.937 -0.167
O -0.652 -0.598 0.674
C -2.998 0.099 -1.234
H -2.934 0.651 0.966
H -1.073 2.385 -0.520
H 5.418 1.182 0.485
C 4.527 0.597 0.659
C 3.292 1.082 0.293
SMILES: CO[C@@H]1C[C@@H](C(=O)Nc2ccc3sncc3c2)C1

22
C6H11NO3Si
C 1.361 -2.255 -1.693
H -0.946 3.912 2.759
N 0.592 -1.388 -0.989
H -2.672 0.730 2.229
H -0.411 -1.453 -0.972
H 1.586 1.943 1.252
C 1.189 -0.313 -0.253
H 1.801 0.320 -0.901
C -0.447 2.419 1.714
Si -2.282 1.964 1.536
H 1.862 -0.684 0.525
O -1.067 0.236 0.272
C 0.621 -3.344 -2.427
O -0.131 3.515 2.433
C 0.540 1.690 1.153
H -0.459 -3.212 -2.407
H -2.821 2.119 0.179
H -2.853 3.091 2.341
O 2.576 -2.157 -1.716
H 0.872 -4.300 -1.972
H 0.967 -3.364 -3.457
C 0.123 0.530 0.392
SMILES: CC(=O)NCC(=O)/C=C(/O)[SiH3]

22
C6H11NO3Si
N 0.701 1.052 -1.558
C 1.676 1.803 -2.126
C -1.446 -1.571 1.925
H -1.712 -3.867 3.393
H -2.593 -1.860 4.398
H -0.195 -2.187 4.259
Si -1.492 -2.426 3.603
O -2.572 -1.692 1.216
O 2.735 2.012 -1.558
H 1.104 1.254 0.487
H -0.182 0.890 -2.009
H 1.537 3.420 -3.491
H 0.356 2.135 -3.824
C 0.881 0.483 -0.255
H 2.073 1.906 -4.207
C 1.372 2.345 -3.499
H 1.727 -0.209 -0.234
H 0.525 -0.824 2.079
O -1.344 -0.300 -0.590
H -2.427 -1.218 0.365
C -0.365 -0.255 0.164
C -0.360 -0.892 1.463
SMILES: CC(=O)NCC(=O)/C=C(\O)[SiH3]

16
C5H6O3S2
S -0.891 -0.063 -1.191
C 0.823 -0.699 1.013
O -1.433 -1.390 -1.137
H 2.764 -0.699 2.108
H -0.917 -2.203 1.043
O -0.594 0.551 -2.449
C 1.728 0.545 -0.621
H -2.068 0.607 0.725
C 0.567 -0.050 -0.247
C 2.123 -0.431 1.290
H 1.997 1.111 -1.494
H -1.572 2.001 -0.297
C -1.975 0.993 -0.288
O 2.681 0.333 0.306
H -2.932 0.953 -0.803
S -0.301 -1.559 2.044
SMILES: CS(=O)(=O)c1cocc1S